Calculated conformers (isolated molecules, atoms numbered as in the SMILES, hydrogens last, ±0.1 kcal/mol)

C=CCN/C=C\CC(C)=O

conformer	shape	ΔE (kcal/mol)
1	C1-C2-C3-N4 125°; C2-C3-N4-C5 -66°; C3-N4-C5-C6 -166°; C5-C6-C7-C8 72°; C6-C7-C8-C9 87°; hydrogen bond N4-H···O10 2.07 Å	0.00
2	C1-C2-C3-N4 122°; C2-C3-N4-C5 162°; C3-N4-C5-C6 163°; C5-C6-C7-C8 -70°; C6-C7-C8-C9 -86°; hydrogen bond N4-H···O10 2.10 Å	0.16
3	C1-C2-C3-N4 1°; C2-C3-N4-C5 -77°; C3-N4-C5-C6 156°; C5-C6-C7-C8 68°; C6-C7-C8-C9 83°; hydrogen bond N4-H···O10 2.15 Å	0.24
4	C1-C2-C3-N4 -124°; C2-C3-N4-C5 -79°; C3-N4-C5-C6 164°; C5-C6-C7-C8 -71°; C6-C7-C8-C9 -86°; hydrogen bond N4-H···O10 2.09 Å	0.33
5	C1-C2-C3-N4 126°; C2-C3-N4-C5 -172°; C3-N4-C5-C6 -162°; C5-C6-C7-C8 71°; C6-C7-C8-C9 86°; hydrogen bond N4-H···O10 2.09 Å	1.34

C=CCN/C=C/CCO

conformer	shape	ΔE (kcal/mol)
1	C1-C2-C3-N4 121°; C2-C3-N4-C5 -179°; C3-N4-C5-C6 -12°; C5-C6-C7-C8 104°; C6-C7-C8-O9 -62°	0.00
2	C1-C2-C3-N4 -124°; C2-C3-N4-C5 -72°; C3-N4-C5-C6 -15°; C5-C6-C7-C8 -112°; C6-C7-C8-O9 61°	0.84
3	C1-C2-C3-N4 -123°; C2-C3-N4-C5 -169°; C3-N4-C5-C6 -147°; C5-C6-C7-C8 -112°; C6-C7-C8-O9 61°	1.37
4	C1-C2-C3-N4 121°; C2-C3-N4-C5 75°; C3-N4-C5-C6 -145°; C5-C6-C7-C8 103°; C6-C7-C8-O9 -62°	1.39
5	C1-C2-C3-N4 -119°; C2-C3-N4-C5 -73°; C3-N4-C5-C6 147°; C5-C6-C7-C8 112°; C6-C7-C8-O9 -60°	1.46

C=CCN/C=C/CO

conformer	shape	ΔE (kcal/mol)
1	C1-C2-C3-N4 -120°; C2-C3-N4-C5 180°; C3-N4-C5-C6 12°; C5-C6-C7-O8 -112°; C6-C7-O8-H19 48°	0.00
2	C1-C2-C3-N4 11°; C2-C3-N4-C5 -179°; C3-N4-C5-C6 13°; C5-C6-C7-O8 -111°; C6-C7-O8-H19 48°	0.49
3	C1-C2-C3-N4 -3°; C2-C3-N4-C5 -74°; C3-N4-C5-C6 -9°; C5-C6-C7-O8 -117°; C6-C7-O8-H19 45°	0.64
4	C1-C2-C3-N4 -2°; C2-C3-N4-C5 -74°; C3-N4-C5-C6 -8°; C5-C6-C7-O8 112°; C6-C7-O8-H19 -47°	0.68
5	C1-C2-C3-N4 -125°; C2-C3-N4-C5 -73°; C3-N4-C5-C6 -13°; C5-C6-C7-O8 -117°; C6-C7-O8-H19 49°	0.71

C=CCN/C=C/COC

conformer	shape	ΔE (kcal/mol)
1	C1-C2-C3-N4 121°; C2-C3-N4-C5 179°; C3-N4-C5-C6 -12°; C5-C6-C7-O8 112°; C6-C7-O8-C9 -70°	0.00
2	C1-C2-C3-N4 -122°; C2-C3-N4-C5 179°; C3-N4-C5-C6 13°; C5-C6-C7-O8 118°; C6-C7-O8-C9 176°	0.39
3	C1-C2-C3-N4 11°; C2-C3-N4-C5 180°; C3-N4-C5-C6 13°; C5-C6-C7-O8 -113°; C6-C7-O8-C9 69°	0.47
4	C1-C2-C3-N4 -124°; C2-C3-N4-C5 -72°; C3-N4-C5-C6 -15°; C5-C6-C7-O8 -117°; C6-C7-O8-C9 69°	0.60
5	C1-C2-C3-N4 -126°; C2-C3-N4-C5 -71°; C3-N4-C5-C6 -15°; C5-C6-C7-O8 -116°; C6-C7-O8-C9 -176°	0.94

C=CCN/C=C/Cc1ccccc1

conformer	shape	ΔE (kcal/mol)
1	C1-C2-C3-N4 120°; C2-C3-N4-C5 -180°; C3-N4-C5-C6 -13°; C5-C6-C7-C8 -121°; C6-C7-C8-C9 -122°	0.00
2	C1-C2-C3-N4 -120°; C2-C3-N4-C5 178°; C3-N4-C5-C6 13°; C5-C6-C7-C8 4°; C6-C7-C8-C9 -90°	0.15
3	C1-C2-C3-N4 -124°; C2-C3-N4-C5 -70°; C3-N4-C5-C6 -15°; C5-C6-C7-C8 -119°; C6-C7-C8-C9 -114°	0.62
4	C1-C2-C3-N4 -126°; C2-C3-N4-C5 -72°; C3-N4-C5-C6 -14°; C5-C6-C7-C8 114°; C6-C7-C8-C9 -67°	0.86
5	C1-C2-C3-N4 123°; C2-C3-N4-C5 -66°; C3-N4-C5-C6 -17°; C5-C6-C7-C8 -122°; C6-C7-C8-C9 33°	0.94

C=CCN/C=C/OC

conformer	shape	ΔE (kcal/mol)
1	C1-C2-C3-N4 -11°; C2-C3-N4-C5 -177°; C3-N4-C5-C6 -11°; C5-C6-O7-C8 -2°	0.00
2	C1-C2-C3-N4 -122°; C2-C3-N4-C5 -176°; C3-N4-C5-C6 -126°; C5-C6-O7-C8 -3°	0.12
3	C1-C2-C3-N4 -2°; C2-C3-N4-C5 -72°; C3-N4-C5-C6 -5°; C5-C6-O7-C8 -2°	0.69
4	C1-C2-C3-N4 -124°; C2-C3-N4-C5 -70°; C3-N4-C5-C6 -13°; C5-C6-O7-C8 -2°	0.73
5	C1-C2-C3-N4 133°; C2-C3-N4-C5 -64°; C3-N4-C5-C6 -12°; C5-C6-O7-C8 -2°	1.08